Calculated bond dissociation enthalpy by substituent (gas phase, 298.15 K, from a machine-learned potential, ±0.6 kcal/mol)

substituent	molecule	product	bond dissociation enthalpy (kcal/mol)
fluoro	N#Cc1ccc(CC(=O)SCF)cc1	N#Cc1ccc(C[C]=O)cc1 + FC[S]	73.9
H	CSC(=O)Cc1ccc(C#N)cc1	C[S] + N#Cc1ccc(C[C]=O)cc1	75.9
methylthio	CSCSC(=O)Cc1ccc(C#N)cc1	CSC[S] + N#Cc1ccc(C[C]=O)cc1	76.5
hydroxy	N#Cc1ccc(CC(=O)SCO)cc1	N#Cc1ccc(C[C]=O)cc1 + OC[S]	77.2
carboxymethyl	N#Cc1ccc(CC(=O)SCCC(=O)O)cc1	N#Cc1ccc(C[C]=O)cc1 + O=C(O)CC[S]	77.6